## Effects of one substituent, calculated (gas phase, 298.15 K, ±3 kJ/mol)

### Bond dissociation enthalpy

| substituent | molecule | product | bond dissociation enthalpy (kJ/mol) |
| --- | --- | --- | --- |
| cyclopropyl | CS(=O)(=O)c1cccc(NCC2CC2)c1 | CS(=O)(=O)c1c[c]ccc1 + [NH]CC1CC1 | 430 |
| methyl | CCNc1cccc(S(C)(=O)=O)c1 | CC[NH] + CS(=O)(=O)c1c[c]ccc1 | 427 |
| phenyl | CS(=O)(=O)c1cccc(NCc2ccccc2)c1 | CS(=O)(=O)c1c[c]ccc1 + [NH]Cc1ccccc1 | 432 |
| methoxy | COCNc1cccc(S(C)(=O)=O)c1 | COC[NH] + CS(=O)(=O)c1c[c]ccc1 | 432 |
| dimethylamino | CN(C)CNc1cccc(S(C)(=O)=O)c1 | CN(C)C[NH] + CS(=O)(=O)c1c[c]ccc1 | 431 |
| nitro | CS(=O)(=O)c1cccc(NC[N+](=O)[O-])c1 | CS(=O)(=O)c1c[c]ccc1 + [NH]C[N+](=O)[O-] | 429 |
| methoxycarbonyl | COC(=O)CNc1cccc(S(C)(=O)=O)c1 | COC(=O)C[NH] + CS(=O)(=O)c1c[c]ccc1 | 429 |
| aminomethyl | CS(=O)(=O)c1cccc(NCCN)c1 | CS(=O)(=O)c1c[c]ccc1 + [NH]CCN | 431 |

| substituent | molecule | product | bond dissociation enthalpy (kJ/mol) |
| --- | --- | --- | --- |
| tert-butyl | CC(C)(C)C1CCN(Cc2ccccc2)C1 | CC(C)(C)C1C[CH]N(Cc2ccccc2)C1 + [H] | 383 |
| trifluoromethyl | FC(F)(F)C1CCN(Cc2ccccc2)C1 | FC(F)(F)C1C[CH]N(Cc2ccccc2)C1 + [H] | 384 |
| dimethylamino | CN(C)C1CCN(Cc2ccccc2)C1 | CN(C)C1C[CH]N(Cc2ccccc2)C1 + [H] | 380 |
| chloro | ClC1CCN(Cc2ccccc2)C1 | ClC1C[CH]N(Cc2ccccc2)C1 + [H] | 382 |
| acetamido | CC(=O)NC1CCN(Cc2ccccc2)C1 | CC(=O)NC1C[CH]N(Cc2ccccc2)C1 + [H] | 383 |
| nitro | O=[N+]([O-])C1CCN(Cc2ccccc2)C1 | O=[N+]([O-])C1C[CH]N(Cc2ccccc2)C1 + [H] | 389 |
| acetyl | CC(=O)C1CCN(Cc2ccccc2)C1 | CC(=O)C1C[CH]N(Cc2ccccc2)C1 + [H] | 386 |
| bromo | BrC1CCN(Cc2ccccc2)C1 | BrC1C[CH]N(Cc2ccccc2)C1 + [H] | 382 |

### Hydrogenation of the C=O bond with [H][H]

| substituent | molecule | product | reaction enthalpy (kJ/mol) |
| --- | --- | --- | --- |
| methoxy | COCC(=O)CSC | COCC(O)CSC | -71 |
| cyano | CSCC(=O)CC#N | CSCC(O)CC#N | -77 |
| ethyl | CCCC(=O)CSC | CCCC(O)CSC | -62 |
| cyclopropyl | CSCC(=O)CC1CC1 | CSCC(O)CC1CC1 | -65 |
| acetoxy | CSCC(=O)COC(C)=O | CSCC(O)COC(C)=O | -69 |
| amino | CSCC(=O)CN | CSCC(O)CN | -65 |
| hydroxy | CSCC(=O)CO | CSCC(O)CO | -66 |
| trifluoromethyl | CSCC(=O)CC(F)(F)F | CSCC(O)CC(F)(F)F | -74 |